Vibrations (calculated, gas phase, harmonic):

CN(C)CSSCS, C4H11NS3

Frequencies (harmonic, cm-1): 46, 62, 84, 112, 167, 204, 233, 253, 272, 282, 325, 397, 439, 471, 531, 625, 653, 744, 762, 843, 919, 969, 1076, 1085, 1121, 1166, 1184, 1188, 1230, 1281, 1341, 1363, 1431, 1443, 1451, 1478, 1485, 1499, 1511, 1527, 2691, 2970, 2978, 3056, 3070, 3079, 3081, 3124, 3130, 3136, 3140
Zero-point energy: 399 kJ/mol
Entropy at 298.15 K (vibrations below 60 cm^-1 counted as 60): 441.0 J/(mol K)
Rotational constants (GHz): 2.131, 0.637, 0.597

CC(=O)Oc1ccc(C(C)=O)nc1, C9H9NO3

Frequencies (harmonic, cm-1): 33, 53, 61, 81, 93, 136, 153, 196, 280, 314, 376, 400, 418, 492, 501, 566, 593, 595, 635, 647, 734, 770, 835, 868, 923, 949, 970, 998, 1028, 1041, 1046, 1071, 1114, 1142, 1238, 1251, 1277, 1303, 1327, 1398, 1411, 1425, 1466, 1474, 1480, 1487, 1515, 1620, 1635, 1755, 1830, 3058, 3068, 3130, 3144, 3171, 3185, 3186, 3218, 3231
Zero-point energy: 439 kJ/mol
Entropy at 298.15 K (vibrations below 60 cm^-1 counted as 60): 470.7 J/(mol K)
Rotational constants (GHz): 2.707, 0.367, 0.336

CC(C)[C@H]1[C@@H](Sc2ccns2)SC[C@H]1/C=N\O, C11H16N2OS3

Frequencies (harmonic, cm-1): 20, 33, 38, 61, 79, 90, 105, 131, 149, 202, 216, 230, 242, 248, 259, 284, 302, 341, 395, 404, 435, 459, 462, 525, 550, 603, 606, 625, 666, 690, 718, 766, 772, 777, 833, 837, 856, 891, 900, 913, 927, 935, 940, 979, 1002, 1024, 1028, 1070, 1081, 1084, 1146, 1166, 1184, 1205, 1225, 1230, 1249, 1251, 1290, 1299, 1304, 1318, 1334, 1346, 1358, 1396, 1407, 1417, 1425, 1427, 1493, 1495, 1506, 1512, 1526, 1527, 1707, 2993, 3023, 3026, 3033, 3067, 3096, 3098, 3104, 3120, 3122, 3128, 3135, 3176, 3205, 3242, 3844
Zero-point energy: 687 kJ/mol
Entropy at 298.15 K (vibrations below 60 cm^-1 counted as 60): 574.0 J/(mol K)
Rotational constants (GHz): 0.660, 0.215, 0.191

COCOC(=O)c1ccccc1, C9H10O3

Frequencies (harmonic, cm-1): 34, 44, 94, 120, 153, 181, 214, 319, 340, 411, 415, 440, 466, 603, 624, 684, 698, 721, 820, 830, 868, 957, 961, 970, 1002, 1016, 1019, 1047, 1093, 1112, 1133, 1176, 1185, 1194, 1219, 1254, 1308, 1336, 1347, 1351, 1444, 1482, 1486, 1498, 1515, 1522, 1530, 1634, 1652, 1778, 3029, 3077, 3099, 3157, 3169, 3185, 3197, 3206, 3216, 3225
Zero-point energy: 466 kJ/mol
Entropy at 298.15 K (vibrations below 60 cm^-1 counted as 60): 435.6 J/(mol K)
Rotational constants (GHz): 2.384, 0.491, 0.449

CC(=O)CC(=S)CCCO, C7H12O2S

Frequencies (harmonic, cm-1): 46, 58, 72, 119, 128, 141, 179, 233, 281, 333, 348, 446, 463, 470, 526, 556, 609, 712, 792, 823, 850, 891, 936, 981, 1021, 1040, 1083, 1106, 1145, 1176, 1189, 1203, 1232, 1300, 1317, 1352, 1380, 1399, 1403, 1416, 1433, 1449, 1464, 1473, 1475, 1485, 1515, 1770, 3010, 3019, 3038, 3047, 3050, 3073, 3095, 3102, 3103, 3119, 3168, 3796
Zero-point energy: 481 kJ/mol
Entropy at 298.15 K (vibrations below 60 cm^-1 counted as 60): 449.8 J/(mol K)
Rotational constants (GHz): 1.346, 0.871, 0.623

c1ccc(Oc2cc(Cc3nnsn3)c3ccccc3c2)cc1, C18H13N3OS

Frequencies (harmonic, cm-1): 18, 20, 32, 34, 47, 75, 116, 157, 190, 203, 232, 263, 281, 301, 332, 368, 419, 434, 469, 496, 507, 522, 530, 541, 554, 596, 606, 620, 631, 652, 676, 695, 707, 753, 762, 772, 775, 810, 825, 834, 840, 867, 871, 896, 900, 905, 913, 936, 975, 981, 998, 999, 999, 1018, 1024, 1044, 1048, 1066, 1099, 1149, 1152, 1169, 1170, 1188, 1192, 1226, 1246, 1253, 1273, 1305, 1320, 1327, 1348, 1354, 1387, 1402, 1433, 1466, 1485, 1492, 1494, 1502, 1528, 1552, 1628, 1640, 1642, 1654, 1679, 3074, 3130, 3177, 3185, 3189, 3190, 3193, 3197, 3201, 3203, 3209, 3210, 3214
Zero-point energy: 713 kJ/mol
Entropy at 298.15 K (vibrations below 60 cm^-1 counted as 60): 573.0 J/(mol K)
Rotational constants (GHz): 0.315, 0.176, 0.123